Computed conformers (isolated molecules, atoms numbered as in the SMILES, hydrogens last, from a machine-learned potential, ±0.1 kcal/mol)

CS[C@]1(CCO)c2ncc(/C=N/O)nc2S[C@H]1C(F)(F)CO:

conformer	shape	ΔE (kcal/mol)
1	C1-S2-C3-C4 87°; S2-C3-C4-C5 -48°; C3-C4-C5-O6 -74°; C4-C5-O6-H30 31°; C9-C10-C11-N12 -1°; hydrogen bond O6-H···N8 1.86 Å	0.00
2	C1-S2-C3-C4 58°; S2-C3-C4-C5 41°; C3-C4-C5-O6 39°; C4-C5-O6-H30 -78°; C9-C10-C11-N12 -180°; hydrogen bond O22-H···O6 1.86 Å	0.19
3	C1-S2-C3-C4 60°; S2-C3-C4-C5 53°; C3-C4-C5-O6 -85°; C4-C5-O6-H30 74°; C9-C10-C11-N12 -179°	1.93
4	C1-S2-C3-C4 87°; S2-C3-C4-C5 -48°; C3-C4-C5-O6 -74°; C4-C5-O6-H30 32°; C9-C10-C11-N12 -3°; hydrogen bond O6-H···N8 1.84 Å	2.28
5	C1-S2-C3-C4 160°; S2-C3-C4-C5 44°; C3-C4-C5-O6 -172°; C4-C5-O6-H30 -177°; C9-C10-C11-N12 -3°	3.67

CS[C@]1(CCO)c2ncc(/C=N/O)nc2S[C@@H]1C(F)(F)CO:

conformer	shape	ΔE (kcal/mol)
1	C1-S2-C3-C4 157°; S2-C3-C4-C5 163°; C3-C4-C5-O6 53°; C4-C5-O6-H30 177°; C9-C10-C11-N12 1°	0.00
2	C1-S2-C3-C4 48°; S2-C3-C4-C5 53°; C3-C4-C5-O6 74°; C4-C5-O6-H30 -173°; C9-C10-C11-N12 0°	0.20
3	C1-S2-C3-C4 -51°; S2-C3-C4-C5 -56°; C3-C4-C5-O6 180°; C4-C5-O6-H30 179°; C9-C10-C11-N12 1°	1.01
4	C1-S2-C3-C4 47°; S2-C3-C4-C5 54°; C3-C4-C5-O6 178°; C4-C5-O6-H30 178°; C9-C10-C11-N12 -1°	1.40
5	C1-S2-C3-C4 52°; S2-C3-C4-C5 53°; C3-C4-C5-O6 -106°; C4-C5-O6-H30 -76°; C9-C10-C11-N12 1°	1.87

CS[C@]1(CCO)c2ncc(/C=N\O)nc2S[C@H]1C(F)(F)CO:

conformer	shape	ΔE (kcal/mol)
1	C1-S2-C3-C4 53°; S2-C3-C4-C5 50°; C3-C4-C5-O6 171°; C4-C5-O6-H30 62°; C9-C10-C11-N12 1°	0.00
2	C1-S2-C3-C4 54°; S2-C3-C4-C5 52°; C3-C4-C5-O6 -104°; C4-C5-O6-H30 -74°; C9-C10-C11-N12 -3°	0.46
3	C1-S2-C3-C4 86°; S2-C3-C4-C5 -48°; C3-C4-C5-O6 -72°; C4-C5-O6-H30 28°; C9-C10-C11-N12 3°; hydrogen bond O6-H···N8 1.85 Å	0.66
4	C1-S2-C3-C4 -49°; S2-C3-C4-C5 -51°; C3-C4-C5-O6 -86°; C4-C5-O6-H30 61°; C9-C10-C11-N12 2°; hydrogen bond O6-H···N8 1.90 Å	1.41
5	C1-S2-C3-C4 -64°; S2-C3-C4-C5 -46°; C3-C4-C5-O6 83°; C4-C5-O6-H30 -80°; C9-C10-C11-N12 -2°	2.75

CSC1(CCc2ccccc2[Si](C)(C)C)CCCCC1:

conformer	shape	ΔE (kcal/mol)
1	C1-S2-C3-C4 -89°; S2-C3-C4-C5 59°; C3-C4-C5-C6 172°; C4-C5-C6-C7 -76°; C10-C11-Si12-C13 -114°; S2 on C3 axial; C4 on C3 equatorial	0.00
2	C1-S2-C3-C4 65°; S2-C3-C4-C5 68°; C3-C4-C5-C6 -156°; C4-C5-C6-C7 74°; C10-C11-Si12-C13 -1°; S2 on C3 equatorial; C4 on C3 axial	0.47
3	C1-S2-C3-C4 92°; S2-C3-C4-C5 -61°; C3-C4-C5-C6 175°; C4-C5-C6-C7 -74°; C10-C11-Si12-C13 5°; S2 on C3 axial; C4 on C3 equatorial	0.64
4	C1-S2-C3-C4 63°; S2-C3-C4-C5 69°; C3-C4-C5-C6 -164°; C4-C5-C6-C7 76°; C10-C11-Si12-C13 128°; S2 on C3 equatorial; C4 on C3 axial	0.69
5	C1-S2-C3-C4 -57°; S2-C3-C4-C5 -45°; C3-C4-C5-C6 -67°; C4-C5-C6-C7 110°; C10-C11-Si12-C13 35°; S2 on C3 axial; C4 on C3 equatorial	1.68

CS[C@]1(CCc2cn[nH]c2C)C[C@@H]1OC(F)(F)F:

conformer	shape	ΔE (kcal/mol)
1	C1-S2-C3-C4 74°; S2-C3-C4-C5 62°; C3-C4-C5-C6 64°; C4-C5-C6-C7 75°; C12-C13-O14-C15 85°	0.00
2	C1-S2-C3-C4 -74°; S2-C3-C4-C5 -66°; C3-C4-C5-C6 180°; C4-C5-C6-C7 -102°; C12-C13-O14-C15 80°	2.03
3	C1-S2-C3-C4 78°; S2-C3-C4-C5 67°; C3-C4-C5-C6 -175°; C4-C5-C6-C7 -94°; C12-C13-O14-C15 -163°	2.09
4	C1-S2-C3-C4 71°; S2-C3-C4-C5 59°; C3-C4-C5-C6 62°; C4-C5-C6-C7 -95°; C12-C13-O14-C15 85°	2.20
5	C1-S2-C3-C4 78°; S2-C3-C4-C5 64°; C3-C4-C5-C6 -179°; C4-C5-C6-C7 87°; C12-C13-O14-C15 -165°	2.54

CS[C@]1(CCc2nnno2)SC[C@H](NO)[C@H]1C(C)C:

conformer	shape	ΔE (kcal/mol)
1	C1-S2-C3-C4 73°; S2-C3-C4-C5 51°; C3-C4-C5-C6 -89°; C4-C5-C6-N7 -36°; C12-C13-N14-O15 -179°	0.00
2	C1-S2-C3-C4 180°; S2-C3-C4-C5 -76°; C3-C4-C5-C6 -87°; C4-C5-C6-N7 -31°; C12-C13-N14-O15 67°	0.40
3	C1-S2-C3-C4 173°; S2-C3-C4-C5 -61°; C3-C4-C5-C6 88°; C4-C5-C6-N7 37°; C12-C13-N14-O15 54°	0.98
4	C1-S2-C3-C4 75°; S2-C3-C4-C5 48°; C3-C4-C5-C6 -91°; C4-C5-C6-N7 -33°; C12-C13-N14-O15 179°	1.07
5	C1-S2-C3-C4 -179°; S2-C3-C4-C5 -67°; C3-C4-C5-C6 -81°; C4-C5-C6-N7 143°; C12-C13-N14-O15 164°	1.14